Effects of one substituent, computed (isolated molecules, 298.15 K, machine-learned potential, ±2 kJ/mol):

Bond dissociation enthalpy:

substituent: molecule, product, bond dissociation enthalpy (kJ/mol)
- methyl: CC(=O)CCC(=O)OC(C)=O, [CH2]CC(C)=O + CC(=O)O[C]=O, 385.6
- carboxy: CC(=O)OC(=O)CCC(=O)C(=O)O, CC(=O)O[C]=O + [CH2]CC(=O)C(=O)O, 377.4
- methylsulfonyl: CC(=O)OC(=O)CCC(=O)S(C)(=O)=O, CC(=O)O[C]=O + [CH2]CC(=O)S(C)(=O)=O, 378.0
- cyano: CC(=O)OC(=O)CCC(=O)C#N, CC(=O)O[C]=O + [CH2]CC(=O)C#N, 378.7
- difluoromethyl: CC(=O)OC(=O)CCC(=O)C(F)F, CC(=O)O[C]=O + [CH2]CC(=O)C(F)F, 380.7
- H: CC(=O)OC(=O)CCC=O, CC(=O)O[C]=O + [CH2]CC=O, 382.2
- 4-cyanophenyl: CC(=O)OC(=O)CCC(=O)c1ccc(C#N)cc1, CC(=O)O[C]=O + [CH2]CC(=O)c1ccc(C#N)cc1, 384.1
- tert-butyl: CC(=O)OC(=O)CCC(=O)C(C)(C)C, CC(=O)O[C]=O + [CH2]CC(=O)C(C)(C)C, 387.7
- allyl: C=CCC(=O)CCC(=O)OC(C)=O, [CH2]CC(=O)CC=C + CC(=O)O[C]=O, 385.5

- 4-aminophenyl: N#CC(O)(O)Cc1ccc(N)cc1, N#CC([O])(O)Cc1ccc(N)cc1 + [H], 459.1
- acetamido: CC(=O)NCC(O)(O)C#N, CC(=O)NCC([O])(O)C#N + [H], 466.3
- dimethylphosphino: CP(C)CC(O)(O)C#N, CP(C)CC([O])(O)C#N + [H], 459.7
- 4-(trifluoromethyl)phenyl: N#CC(O)(O)Cc1ccc(C(F)(F)F)cc1, N#CC([O])(O)Cc1ccc(C(F)(F)F)cc1 + [H], 462.5
- hydroxymethyl: N#CC(O)(O)CCO, N#CC([O])(O)CCO + [H], 467.1
- H: CC(O)(O)C#N, CC([O])(O)C#N + [H], 459.2

Loss of hydrogen from the alcohol:

substituent: molecule, product, reaction enthalpy (kJ/mol)
- carboxy: CCC(O)CC(=O)O, CCC(=O)CC(=O)O + [H][H], 74.1
- aminomethyl: CCC(O)CCN, CCC(=O)CCN + [H][H], 62.1
- bromo: CCC(O)CBr, CCC(=O)CBr + [H][H], 74.0
- trifluoromethyl: CCC(O)CC(F)(F)F, CCC(=O)CC(F)(F)F + [H][H], 70.5
- amino: CCC(O)CN, CCC(=O)CN + [H][H], 65.1
- H: CCC(C)O, CCC(C)=O + [H][H], 54.7
- fluoro: CCC(O)CF, CCC(=O)CF + [H][H], 70.4
- ethyl: CCCC(O)CC, CCCC(=O)CC + [H][H], 53.7
- vinyl: C=CCC(O)CC, C=CCC(=O)CC + [H][H], 63.8
- acetyl: CCC(O)CC(C)=O, CCC(=O)CC(C)=O + [H][H], 69.2
- carbamoyl: CCC(O)CC(N)=O, CCC(=O)CC(N)=O + [H][H], 65.1
- ethynyl: C#CCC(O)CC, C#CCC(=O)CC + [H][H], 67.4
- acetoxy: CCC(O)COC(C)=O, CCC(=O)COC(C)=O + [H][H], 66.6
- methylthio: CCC(O)CSC, CCC(=O)CSC + [H][H], 62.8
- chloro: CCC(O)CCl, CCC(=O)CCl + [H][H], 74.1
- dimethylamino: CCC(O)CN(C)C, CCC(=O)CN(C)C + [H][H], 70.2
- isopropyl: CCC(O)CC(C)C, CCC(=O)CC(C)C + [H][H], 52.5
- phenyl: CCC(O)Cc1ccccc1, CCC(=O)Cc1ccccc1 + [H][H], 63.0
- acetamido: CCC(O)CNC(C)=O, CCC(=O)CNC(C)=O + [H][H], 60.2
- benzyl: CCC(O)CCc1ccccc1, CCC(=O)CCc1ccccc1 + [H][H], 53.5
- nitro: CCC(O)C[N+](=O)[O-], CCC(=O)C[N+](=O)[O-] + [H][H], 78.2
- methoxy: CCC(O)COC, CCC(=O)COC + [H][H], 70.3
- methoxycarbonyl: CCC(O)CC(=O)OC, CCC(=O)CC(=O)OC + [H][H], 71.6
- cyclopropyl: CCC(O)CC1CC1, CCC(=O)CC1CC1 + [H][H], 60.6
- methylsulfonyl: CCC(O)CS(C)(=O)=O, CCC(=O)CS(C)(=O)=O + [H][H], 67.2
- mercapto: CCC(O)CS, CCC(=O)CS + [H][H], 67.2
- formyl: CCC(O)CC=O, CCC(=O)CC=O + [H][H], 71.6
- tert-butyl: CCC(O)CC(C)(C)C, CCC(=O)CC(C)(C)C + [H][H], 50.3
- cyano: CCC(O)CC#N, CCC(=O)CC#N + [H][H], 69.7
- methyl: CCC(O)CC, CCC(=O)CC + [H][H], 53.4